**Conformers, computed (isolated molecules, atoms numbered as in the SMILES, hydrogens last, from a machine-learned potential, ±0.1 kcal/mol)**

**C#CC[P@@](CCl)[C@@H]1C[C@H](CN)[C@@]2(C(F)F)CC[C@@]12C**

conformer	shape	energy above the lowest (kcal/mol)
1	C2-C3-P4-C5 67°; C3-P4-C5-Cl6 55°; C3-P4-C7-C8 -167°; C8-C9-C10-N11 173°; C9-C10-N11-H31 177°	0.00
2	C2-C3-P4-C5 -47°; C3-P4-C5-Cl6 -169°; C3-P4-C7-C8 -168°; C8-C9-C10-N11 -58°; C9-C10-N11-H31 79°	1.63
3	C2-C3-P4-C5 -48°; C3-P4-C5-Cl6 -68°; C3-P4-C7-C8 -169°; C8-C9-C10-N11 60°; C9-C10-N11-H31 -73°	1.78
4	C2-C3-P4-C5 -53°; C3-P4-C5-Cl6 -66°; C3-P4-C7-C8 -159°; C8-C9-C10-N11 170°; C9-C10-N11-H31 65°	2.52
5	C2-C3-P4-C5 176°; C3-P4-C5-Cl6 55°; C3-P4-C7-C8 -160°; C8-C9-C10-N11 63°; C9-C10-N11-H31 57°	2.94

**C#CC[P@@](CCl)[C@@H]1C[C@H](CN)[C@@]2(C(F)F)CC[C@]12C**

conformer	shape	energy above the lowest (kcal/mol)
1	C2-C3-P4-C5 -59°; C3-P4-C5-Cl6 171°; C3-P4-C7-C8 168°; C8-C9-C10-N11 176°; C9-C10-N11-H31 73°	0.00
2	C2-C3-P4-C5 -170°; C3-P4-C5-Cl6 55°; C3-P4-C7-C8 -143°; C8-C9-C10-N11 178°; C9-C10-N11-H31 64°	0.45
3	C2-C3-P4-C5 65°; C3-P4-C5-Cl6 52°; C3-P4-C7-C8 -173°; C8-C9-C10-N11 -49°; C9-C10-N11-H31 -94°	0.69
4	C2-C3-P4-C5 69°; C3-P4-C5-Cl6 55°; C3-P4-C7-C8 -151°; C8-C9-C10-N11 178°; C9-C10-N11-H31 63°	1.01
5	C2-C3-P4-C5 -59°; C3-P4-C5-Cl6 171°; C3-P4-C7-C8 168°; C8-C9-C10-N11 65°; C9-C10-N11-H31 -61°	1.64

**C#CC[P@@](CCl)[C@@H]1C[C@H](CN)[C@]2(C(F)F)CC[C@@]12C**

conformer	shape	energy above the lowest (kcal/mol)
1	C2-C3-P4-C5 67°; C3-P4-C5-Cl6 53°; C3-P4-C7-C8 -172°; C8-C9-C10-N11 -179°; C9-C10-N11-H31 -175°	0.00
2	C2-C3-P4-C5 -52°; C3-P4-C5-Cl6 -71°; C3-P4-C7-C8 -177°; C8-C9-C10-N11 170°; C9-C10-N11-H31 59°	0.50
3	C2-C3-P4-C5 -53°; C3-P4-C5-Cl6 179°; C3-P4-C7-C8 178°; C8-C9-C10-N11 65°; C9-C10-N11-H31 -61°	1.20
4	C2-C3-P4-C5 -176°; C3-P4-C5-Cl6 -71°; C3-P4-C7-C8 -166°; C8-C9-C10-N11 -180°; C9-C10-N11-H31 -176°	1.42
5	C2-C3-P4-C5 -53°; C3-P4-C5-Cl6 -72°; C3-P4-C7-C8 -179°; C8-C9-C10-N11 63°; C9-C10-N11-H31 170°	1.44

**C#CC[P@@](CCl)[C@@H]1C[C@H](CN)[C@]2(C(F)F)CC[C@]12C**

conformer	shape	energy above the lowest (kcal/mol)
1	C2-C3-P4-C5 -52°; C3-P4-C5-Cl6 -68°; C3-P4-C7-C8 -167°; C8-C9-C10-N11 57°; C9-C10-N11-H31 168°	0.00
2	C2-C3-P4-C5 -51°; C3-P4-C5-Cl6 -67°; C3-P4-C7-C8 -166°; C8-C9-C10-N11 59°; C9-C10-N11-H31 60°	0.46
3	C2-C3-P4-C5 169°; C3-P4-C5-Cl6 54°; C3-P4-C7-C8 -165°; C8-C9-C10-N11 152°; C9-C10-N11-H31 59°	1.28
4	C2-C3-P4-C5 -51°; C3-P4-C5-Cl6 -71°; C3-P4-C7-C8 -90°; C8-C9-C10-N11 -66°; C9-C10-N11-H31 164°	1.69
5	C2-C3-P4-C5 -53°; C3-P4-C5-Cl6 -166°; C3-P4-C7-C8 -166°; C8-C9-C10-N11 158°; C9-C10-N11-H31 -59°	1.84